**Computed conformers (isolated molecules, atoms numbered as in the SMILES, hydrogens last, ±0.1 kcal/mol)**

**C=C[C@H]1C[C@](F)(Oc2nn[nH]n2)S[C@@](C)(Br)CN1**

conformer: shape | ΔE (kcal/mol)
- 1: C1-C2-C3-C4 -131°; C4-C5-O7-C8 179°; C5-O7-C8-N9 -5° | 0.00
- 2: C1-C2-C3-C4 -129°; C4-C5-O7-C8 67°; C5-O7-C8-N9 -79° | 0.23
- 3: C1-C2-C3-C4 -7°; C4-C5-O7-C8 -180°; C5-O7-C8-N9 -18° | 0.49
- 4: C1-C2-C3-C4 111°; C4-C5-O7-C8 77°; C5-O7-C8-N9 -38° | 2.22
- 5: C1-C2-C3-C4 107°; C4-C5-O7-C8 179°; C5-O7-C8-N9 -64° | 3.13

**C=C[C@H]1C[C@@](F)(Oc2nn[nH]n2)S[C@](C)(Br)CN1**

- 1: C1-C2-C3-C4 -110°; C4-C5-O7-C8 177°; C5-O7-C8-N9 66° | 0.00
- 2: C1-C2-C3-C4 116°; C4-C5-O7-C8 -68°; C5-O7-C8-N9 7° | 0.73
- 3: C1-C2-C3-C4 -134°; C4-C5-O7-C8 -69°; C5-O7-C8-N9 10° | 0.79
- 4: C1-C2-C3-C4 -113°; C4-C5-O7-C8 -51°; C5-O7-C8-N9 -17° | 1.67
- 5: C1-C2-C3-C4 -2°; C4-C5-O7-C8 64°; C5-O7-C8-N9 2° | 2.56

**C=C[C@H]1C[C@@](F)(Oc2nn[nH]n2)S[C@@](C)(Br)CN1**

- 1: C1-C2-C3-C4 105°; C4-C5-O7-C8 175°; C5-O7-C8-N9 44° | 0.00
- 2: C1-C2-C3-C4 -107°; C4-C5-O7-C8 175°; C5-O7-C8-N9 54° | 0.08
- 3: C1-C2-C3-C4 -130°; C4-C5-O7-C8 -58°; C5-O7-C8-N9 -3° | 0.50
- 4: C1-C2-C3-C4 -3°; C4-C5-O7-C8 66°; C5-O7-C8-N9 -4° | 1.74
- 5: C1-C2-C3-C4 111°; C4-C5-O7-C8 -58°; C5-O7-C8-N9 -4° | 1.91